# Electron affinities of radicals, computed (gas phase, 298.15 K, ±1.9 kJ/mol)

radical	anion	electron affinity (kJ/mol)
CC([CH]C(=O)O)CN	CC([CH-]C(=O)O)CN	181
CC(CN)CC([O])=O	CC(CN)CC(=O)[O-]	338
CC([CH]C(N)=O)CN	CC([CH-]C(N)=O)CN	157
CC(CN)CC([NH])=O	CC(CN)CC([NH-])=O	289